Acidities, computed (isolated molecules, 298.15 K, ±0.5 kcal/mol)

CN(C)c1cncn1C(=O)O

ion formed	atom	deprotonation enthalpy (kcal/mol)
CN(C)c1cncn1C(=O)[O-]	O	328.1

CCC1CC(=O)N(C=O)C1

ion formed	atom	deprotonation enthalpy (kcal/mol)
CCC1[CH-]C(=O)N(C=O)C1	C	356.1